**Conformers, computed (isolated molecules, atoms numbered as in the SMILES, hydrogens last, ±0.004 eV)**

CC(=O)NC#CCCc1ccccc1

| conformer | shape | energy above the lowest (eV) |
| --- | --- | --- |
| 1 | C1-C2-N4-C5 2°; C6-C7-C8-C9 -57°; C7-C8-C9-C10 103° | 0.000 |
| 2 | C1-C2-N4-C5 -1°; C6-C7-C8-C9 63°; C7-C8-C9-C10 81° | 0.055 |
| 3 | C1-C2-N4-C5 1°; C6-C7-C8-C9 63°; C7-C8-C9-C10 83° | 0.057 |
| 4 | C1-C2-N4-C5 0°; C6-C7-C8-C9 179°; C7-C8-C9-C10 88° | 0.064 |

CC(=O)NC#CCP(C)C

| conformer | shape | energy above the lowest (eV) |
| --- | --- | --- |
| 1 | C1-C2-N4-C5 -1°; C6-C7-P8-C9 50° | 0.000 |
| 2 | C1-C2-N4-C5 1°; C6-C7-P8-C9 53° | 0.007 |
| 3 | C1-C2-N4-C5 178°; C6-C7-P8-C9 50° | 0.022 |
| 4 | C1-C2-N4-C5 1°; C6-C7-P8-C9 -71° | 0.029 |
| 5 | C1-C2-N4-C5 1°; C6-C7-P8-C9 172° | 0.033 |